Bond dissociation enthalpy by substituent (calculated, isolated molecules, 298.15 K, ±0.02 eV)

{"substituent": "benzyl", "molecule": "NCCOC(=O)NCCc1ccccc1", "product": "NC[CH]OC(=O)NCCc1ccccc1 + [H]", "bond_dissociation_enthalpy_ev": 4.242}
{"substituent": "isopropyl", "molecule": "CC(C)CNC(=O)OCCN", "product": "CC(C)CNC(=O)O[CH]CN + [H]", "bond_dissociation_enthalpy_ev": 4.244}
{"substituent": "amino", "molecule": "NCCOC(=O)NCN", "product": "NC[CH]OC(=O)NCN + [H]", "bond_dissociation_enthalpy_ev": 4.247}
{"substituent": "carboxy", "molecule": "NCCOC(=O)NCC(=O)O", "product": "NC[CH]OC(=O)NCC(=O)O + [H]", "bond_dissociation_enthalpy_ev": 4.252}
{"substituent": "methoxy", "molecule": "COCNC(=O)OCCN", "product": "COCNC(=O)O[CH]CN + [H]", "bond_dissociation_enthalpy_ev": 4.252}
{"substituent": "dimethylamino", "molecule": "CN(C)CNC(=O)OCCN", "product": "CN(C)CNC(=O)O[CH]CN + [H]", "bond_dissociation_enthalpy_ev": 4.252}
{"substituent": "formyl", "molecule": "NCCOC(=O)NCC=O", "product": "NC[CH]OC(=O)NCC=O + [H]", "bond_dissociation_enthalpy_ev": 4.254}
{"substituent": "acetyl", "molecule": "CC(=O)CNC(=O)OCCN", "product": "CC(=O)CNC(=O)O[CH]CN + [H]", "bond_dissociation_enthalpy_ev": 4.254}
{"substituent": "methylthio", "molecule": "CSCNC(=O)OCCN", "product": "CSCNC(=O)O[CH]CN + [H]", "bond_dissociation_enthalpy_ev": 4.255}
{"substituent": "H", "molecule": "CNC(=O)OCCN", "product": "CNC(=O)O[CH]CN + [H]", "bond_dissociation_enthalpy_ev": 4.257}
{"substituent": "ethyl", "molecule": "CCCNC(=O)OCCN", "product": "CCCNC(=O)O[CH]CN + [H]", "bond_dissociation_enthalpy_ev": 4.257}
{"substituent": "cyclopropyl", "molecule": "NCCOC(=O)NCC1CC1", "product": "NC[CH]OC(=O)NCC1CC1 + [H]", "bond_dissociation_enthalpy_ev": 4.269}
{"substituent": "bromo", "molecule": "NCCOC(=O)NCBr", "product": "NC[CH]OC(=O)NCBr + [H]", "bond_dissociation_enthalpy_ev": 4.278}
{"substituent": "methoxycarbonyl", "molecule": "COC(=O)CNC(=O)OCCN", "product": "COC(=O)CNC(=O)O[CH]CN + [H]", "bond_dissociation_enthalpy_ev": 4.280}
{"substituent": "aminomethyl", "molecule": "NCCNC(=O)OCCN", "product": "NC[CH]OC(=O)NCCN + [H]", "bond_dissociation_enthalpy_ev": 4.290}
{"substituent": "vinyl", "molecule": "C=CCNC(=O)OCCN", "product": "C=CCNC(=O)O[CH]CN + [H]", "bond_dissociation_enthalpy_ev": 4.292}
{"substituent": "carbamoyl", "molecule": "NCCOC(=O)NCC(N)=O", "product": "NC[CH]OC(=O)NCC(N)=O + [H]", "bond_dissociation_enthalpy_ev": 4.292}
{"substituent": "acetoxy", "molecule": "CC(=O)OCNC(=O)OCCN", "product": "CC(=O)OCNC(=O)O[CH]CN + [H]", "bond_dissociation_enthalpy_ev": 4.311}
{"substituent": "chloro", "molecule": "NCCOC(=O)NCCl", "product": "NC[CH]OC(=O)NCCl + [H]", "bond_dissociation_enthalpy_ev": 4.326}
{"substituent": "methylsulfonyl", "molecule": "CS(=O)(=O)CNC(=O)OCCN", "product": "CS(=O)(=O)CNC(=O)O[CH]CN + [H]", "bond_dissociation_enthalpy_ev": 4.328}